Calculated geometry (isolated molecules, Å, at the energy minimum):

17
C7H8S2
S -0.039 -1.703 0.047
C 1.482 1.230 -1.762
H -3.952 2.586 2.393
S 2.676 -2.239 -0.931
C -3.342 1.755 2.141
C -1.834 -0.312 1.528
H 1.290 1.804 -2.657
H 2.583 -2.881 0.241
C -2.643 0.813 1.849
H -0.766 0.616 -0.045
H 1.848 1.761 -0.894
H 0.910 -0.617 -2.602
C 1.507 -0.916 -0.515
H -1.981 -1.214 2.108
H 1.907 -0.311 0.296
C -0.928 -0.284 0.537
C 1.280 -0.087 -1.733

Structure: C#C/C=C/S[C@@H](S)C=C

19
C8H10S
H 2.308 -2.092 -0.442
C -1.691 -0.153 -1.025
C 0.736 -0.716 -0.712
H 2.303 2.950 2.454
C 1.432 2.930 1.815
H 0.770 3.784 1.832
H -1.479 0.180 -2.043
H -0.646 -0.300 0.856
H 0.987 -0.502 -1.746
C 1.465 -1.578 -0.005
C -2.497 -2.693 -1.036
S -0.110 1.824 -0.126
H -2.489 0.482 -0.637
H 1.223 -1.798 1.027
H 1.874 1.026 1.012
C 1.207 1.880 1.023
C -2.140 -1.542 -1.045
C -0.435 0.026 -0.163
H -2.819 -3.704 -1.037

Structure: C#CC[C@@H](C=C)SC=C

19
C8H9BrS
C 3.341 0.731 1.169
C -0.961 -1.235 1.431
S 1.631 0.213 -0.832
Br 4.199 0.414 2.814
C -2.314 0.591 -1.595
H 3.781 1.528 0.590
H -0.469 -1.973 -0.474
H -0.659 -0.365 -2.459
C -0.551 -1.104 0.170
H 1.882 -0.781 1.390
C -0.871 0.458 -1.773
C 2.302 0.002 0.770
H -4.548 0.805 -1.281
H -1.232 -2.199 1.836
H -1.044 -0.376 2.084
C -0.157 0.198 -0.440
H -0.473 1.367 -2.226
C -3.500 0.706 -1.423
H -0.358 1.018 0.248

Structure: C#CC[C@@H](C=C)S/C=C/Br

19
C8H9BrS
H 0.254 -0.494 -1.881
H -0.268 -0.363 1.152
H -2.936 -3.807 0.195
C -2.661 -2.787 0.092
C 1.472 1.854 0.492
H 1.947 -2.125 -1.212
H -2.174 0.115 -1.185
Br 1.370 4.674 0.423
C 2.158 2.985 0.650
C 0.403 -0.742 -0.835
C -1.966 -0.229 -0.170
C -0.475 -0.028 0.135
H 1.488 -1.886 0.563
C -2.360 -1.627 -0.032
S -0.211 1.780 0.059
H 3.203 3.011 0.909
H -2.559 0.387 0.508
C 1.331 -1.628 -0.477
H 1.984 0.908 0.615

Structure: C#CC[C@@H](C=C)S/C=C\Br

23
C9H12OS
H 0.222 -1.133 0.923
H 0.601 -0.365 -3.275
C 2.642 0.460 1.097
H 2.517 -0.614 1.121
C -0.491 -0.322 -3.334
S -0.883 1.560 0.304
C -0.260 0.701 -1.085
H -0.912 -2.138 -2.793
H -3.424 -1.379 3.043
C -2.445 -1.154 2.699
H 3.633 0.834 0.886
C -1.336 -0.905 2.303
C 0.216 0.910 1.611
C 1.633 1.300 1.326
H 1.809 2.368 1.283
C -1.042 0.292 -2.089
H 0.818 0.585 -1.138
H -0.131 1.454 2.492
H 0.733 -0.927 2.593
H -2.119 0.394 -2.023
H -0.754 0.274 -4.207
O -1.043 -1.609 -3.582
C 0.013 -0.587 1.845

Structure: C#CC[C@@H](C=C)S/C=C/CO

23
C9H12OS
H 2.457 -0.109 1.327
H 3.099 1.414 1.958
H -2.297 -1.172 -0.085
C 2.189 0.891 1.671
H -1.327 0.249 0.271
H 1.280 2.693 0.793
C -0.477 -1.052 -1.218
H -0.599 -0.659 -3.362
C -1.078 -0.401 -2.425
O 1.385 0.827 2.843
H -2.439 0.899 -3.352
C -1.274 -0.821 0.066
C 1.477 1.646 0.591
H 0.188 -2.532 3.038
H -2.600 0.767 -1.522
H 0.672 0.209 2.653
H -0.387 -2.126 -1.395
S 1.272 -0.538 -1.045
H 0.464 1.751 -1.252
C 1.017 1.132 -0.555
C -0.231 -2.041 2.194
C -2.090 0.467 -2.426
C -0.701 -1.491 1.230

Structure: C#CC[C@@H](C=C)S/C=C\CO